Computed conformers (isolated molecules, atoms numbered as in the SMILES, hydrogens last, from a machine-learned potential, ±0.1 kcal/mol)

C=C/C=C(/O)C(=O)C(C)C:

| conformer | shape | relative energy (kcal/mol) |
| --- | --- | --- |
| 1 | C1-C2-C3-C4 179°; C3-C4-O5-H15 179°; C3-C4-C6-O7 -179°; C4-C6-C8-C9 78°; hydrogen bond O5-H···O7 1.90 Å | 0.00 |
| 2 | C1-C2-C3-C4 180°; C3-C4-O5-H15 -2°; C3-C4-C6-O7 15°; C4-C6-C8-C9 71° | 3.43 |
| 3 | C1-C2-C3-C4 179°; C3-C4-O5-H15 -1°; C3-C4-C6-O7 20°; C4-C6-C8-C9 69° | 3.44 |
| 4 | C1-C2-C3-C4 48°; C3-C4-O5-H15 178°; C3-C4-C6-O7 -172°; C4-C6-C8-C9 -127°; hydrogen bond O5-H···O7 1.92 Å | 4.25 |

C=C/C=C(\O)C(=O)C(C)C:

| conformer | shape | relative energy (kcal/mol) |
| --- | --- | --- |
| 1 | C1-C2-C3-C4 -178°; C3-C4-O5-H15 -180°; C3-C4-C6-O7 180°; C4-C6-C8-C9 -82°; hydrogen bond O5-H···O7 1.96 Å | 0.00 |
| 2 | C1-C2-C3-C4 1°; C3-C4-O5-H15 180°; C3-C4-C6-O7 -180°; C4-C6-C8-C9 156°; hydrogen bond O5-H···O7 1.93 Å | 1.95 |
| 3 | C1-C2-C3-C4 -180°; C3-C4-O5-H15 180°; C3-C4-C6-O7 180°; C4-C6-C8-C9 64°; hydrogen bond O5-H···O7 1.92 Å | 2.76 |
| 4 | C1-C2-C3-C4 0°; C3-C4-O5-H15 -180°; C3-C4-C6-O7 180°; C4-C6-C8-C9 64°; hydrogen bond O5-H···O7 1.90 Å | 4.80 |
| 5 | C1-C2-C3-C4 -179°; C3-C4-O5-H15 0°; C3-C4-C6-O7 -2°; C4-C6-C8-C9 -77° | 6.62 |

C=C/C=C(/O)C(=O)C(F)F:

| conformer | shape | relative energy (kcal/mol) |
| --- | --- | --- |
| 1 | C1-C2-C3-C4 180°; C3-C4-O5-H15 180°; C3-C4-C6-O7 -180°; C4-C6-C8-F9 59°; hydrogen bond O5-H···O7 1.95 Å | 0.00 |
| 2 | C1-C2-C3-C4 -179°; C3-C4-O5-H15 159°; C3-C4-C6-O7 -15°; C4-C6-C8-F9 59° | 2.92 |
| 3 | C1-C2-C3-C4 -180°; C3-C4-O5-H15 4°; C3-C4-C6-O7 16°; C4-C6-C8-F9 -176° | 3.25 |
| 4 | C1-C2-C3-C4 47°; C3-C4-O5-H15 -178°; C3-C4-C6-O7 -178°; C4-C6-C8-F9 139°; hydrogen bond O5-H···O7 1.96 Å | 4.03 |
| 5 | C1-C2-C3-C4 54°; C3-C4-O5-H15 179°; C3-C4-C6-O7 -174°; C4-C6-C8-F9 33°; hydrogen bond O5-H···O7 1.96 Å | 5.48 |

16
C=C/C=C(/O)C(=O)C(F)F conformer 1, 0.00 kcal/mol
C -2.654 -1.077 -0.165
C -1.426 -0.542 -0.260
C -0.580 -0.435 0.903
C 0.675 0.054 1.050
O 1.221 0.013 2.291
C 1.600 0.649 0.068
O 2.700 1.013 0.454
C 1.309 0.863 -1.414
F 0.229 1.660 -1.585
F 1.063 -0.316 -2.032
H -3.038 -1.435 0.781
H -3.293 -1.164 -1.030
H -1.080 -0.198 -1.219
H -1.008 -0.811 1.826
H 2.109 0.392 2.210
H 2.174 1.332 -1.876

16
C=C/C=C(/O)C(=O)C(F)F conformer 2, 2.92 kcal/mol
C 1.433 -2.700 -1.162
C 1.013 -1.453 -0.898
C 0.201 -1.171 0.262
C -0.313 0.017 0.651
O -1.144 0.020 1.737
C -0.113 1.286 -0.081
O 0.725 1.472 -0.939
C -1.035 2.466 0.250
F -0.930 2.782 1.577
F -2.323 2.142 0.016
H 2.038 -2.915 -2.029
H 1.180 -3.526 -0.511
H 1.283 -0.638 -1.550
H -0.063 -2.014 0.892
H -1.195 0.897 2.124
H -0.760 3.336 -0.339

16
C=C/C=C(/O)C(=O)C(F)F conformer 3, 3.25 kcal/mol
C 2.213 1.702 -1.566
C 1.476 0.749 -0.976
C 0.338 1.080 -0.145
C -0.474 0.222 0.504
O -1.546 0.622 1.254
C -0.355 -1.257 0.492
O 0.630 -1.859 0.139
C -1.608 -2.024 0.953
F -1.339 -3.337 0.986
F -2.582 -1.814 0.029
H 1.986 2.752 -1.434
H 3.058 1.448 -2.187
H 1.722 -0.293 -1.106
H 0.107 2.139 -0.052
H -1.648 1.574 1.184
H -1.978 -1.706 1.926

16
C=C/C=C(/O)C(=O)C(F)F conformer 4, 4.03 kcal/mol
C 0.112 1.685 -1.295
C 1.109 1.310 -0.487
C 0.931 0.807 0.870
C 0.069 -0.131 1.318
O -0.075 -0.296 2.652
C -0.718 -1.125 0.549
O -1.467 -1.860 1.161
C -0.537 -1.360 -0.955
F -0.586 -2.686 -1.179
F -1.581 -0.793 -1.609
H 0.313 2.078 -2.281
H -0.921 1.621 -0.983
H 2.133 1.465 -0.808
H 1.530 1.279 1.641
H -0.703 -1.027 2.765
H 0.391 -0.966 -1.359

C=C/C=C(\O)C(=O)C(F)F:

| conformer | shape | relative energy (kcal/mol) |
| --- | --- | --- |
| 1 | C1-C2-C3-C4 180°; C3-C4-O5-H15 180°; C3-C4-C6-O7 -180°; C4-C6-C8-F9 60°; hydrogen bond O5-H···O7 2.04 Å | 0.00 |
| 2 | C1-C2-C3-C4 -179°; C3-C4-O5-H15 -179°; C3-C4-C6-O7 179°; C4-C6-C8-F9 179°; hydrogen bond O5-H···O7 2.04 Å | 1.50 |
| 3 | C1-C2-C3-C4 0°; C3-C4-O5-H15 -180°; C3-C4-C6-O7 180°; C4-C6-C8-F9 61°; hydrogen bond O5-H···O7 2.01 Å | 1.95 |
| 4 | C1-C2-C3-C4 0°; C3-C4-O5-H15 179°; C3-C4-C6-O7 -179°; C4-C6-C8-F9 65°; hydrogen bond O5-H···O7 2.01 Å | 3.41 |
| 5 | C1-C2-C3-C4 180°; C3-C4-O5-H15 0°; C3-C4-C6-O7 0°; C4-C6-C8-F9 60° | 7.49 |

16
C=C/C=C(\O)C(=O)C(F)F conformer 1, 0.00 kcal/mol
C 1.105 2.000 -2.060
C 0.115 1.182 -1.674
C 0.181 0.409 -0.456
C -0.805 -0.416 -0.046
O -1.944 -0.579 -0.756
C -0.753 -1.212 1.182
O -1.690 -1.934 1.479
C 0.448 -1.174 2.124
F 0.649 0.082 2.587
F 1.573 -1.555 1.475
H 1.999 2.116 -1.463
H 1.038 2.567 -2.976
H -0.774 1.076 -2.280
H 1.064 0.493 0.161
H -2.481 -1.214 -0.260
H 0.274 -1.842 2.963

16
C=C/C=C(\O)C(=O)C(F)F conformer 2, 1.50 kcal/mol
C -0.771 2.713 1.259
C -0.467 1.417 1.423
C -0.161 0.543 0.314
C 0.122 -0.769 0.457
O 0.130 -1.370 1.665
C 0.467 -1.667 -0.655
O 0.726 -2.832 -0.429
C 0.542 -1.119 -2.085
F 0.893 -2.103 -2.922
F -0.684 -0.665 -2.455
H -0.801 3.160 0.274
H -0.997 3.347 2.102
H -0.446 0.982 2.413
H -0.176 0.960 -0.682
H 0.368 -2.295 1.502
H 1.256 -0.301 -2.182

16
C=C/C=C(\O)C(=O)C(F)F conformer 3, 1.95 kcal/mol
C 1.266 -1.881 -1.830
C 0.400 -0.857 -1.909
C -0.093 -0.050 -0.810
C 0.220 -0.167 0.499
O 1.072 -1.099 0.977
C -0.332 0.702 1.543
O -0.005 0.532 2.706
C -1.315 1.831 1.240
F -2.447 1.338 0.685
F -0.779 2.714 0.365
H 1.688 -2.204 -0.893
H 1.558 -2.405 -2.728
H 0.015 -0.585 -2.883
H -0.788 0.737 -1.060
H 1.104 -0.958 1.936
H -1.565 2.349 2.163

16
C=C/C=C(\O)C(=O)C(F)F conformer 4, 3.41 kcal/mol
C -1.747 -2.338 -0.094
C -1.258 -1.436 -0.961
C -0.377 -0.326 -0.653
C 0.122 0.017 0.555
O -0.153 -0.658 1.688
C 1.035 1.151 0.762
O 1.462 1.380 1.876
C 1.469 2.018 -0.426
F 0.384 2.670 -0.917
F 2.353 2.933 -0.010
H -2.398 -3.123 -0.450
H -1.514 -2.307 0.957
H -1.535 -1.525 -2.004
H -0.097 0.309 -1.480
H 0.339 -0.204 2.390
H 1.917 1.436 -1.231

C=C/C=C(/O)C(=O)C=C:

| conformer | shape | relative energy (kcal/mol) |
| --- | --- | --- |
| 1 | C1-C2-C3-C4 176°; C3-C4-O5-H14 -174°; C3-C4-C6-O7 168°; C4-C6-C8-C9 160°; hydrogen bond O5-H···O7 1.94 Å | 0.00 |
| 2 | C1-C2-C3-C4 178°; C3-C4-O5-H14 -169°; C3-C4-C6-O7 158°; C4-C6-C8-C9 -35°; hydrogen bond O5-H···O7 1.96 Å | 1.35 |
| 3 | C1-C2-C3-C4 -42°; C3-C4-O5-H14 -177°; C3-C4-C6-O7 170°; C4-C6-C8-C9 173°; hydrogen bond O5-H···O7 1.93 Å | 2.73 |
| 4 | C1-C2-C3-C4 -179°; C3-C4-O5-H14 0°; C3-C4-C6-O7 1°; C4-C6-C8-C9 179° | 3.10 |
| 5 | C1-C2-C3-C4 -180°; C3-C4-O5-H14 3°; C3-C4-C6-O7 -37°; C4-C6-C8-C9 -17° | 4.99 |

17
C=C/C=C(/O)C(=O)C=C conformer 1, 0.00 kcal/mol
C -1.695 1.381 -2.136
C -0.973 0.678 -1.250
C 0.471 0.743 -1.215
C 1.333 0.165 -0.348
O 2.659 0.250 -0.602
C 1.047 -0.605 0.892
O 1.985 -1.221 1.385
C -0.277 -0.575 1.551
C -0.628 -1.540 2.404
H -2.771 1.304 -2.166
H -1.218 2.043 -2.847
H -1.490 0.011 -0.577
H 0.940 1.285 -2.030
H 3.086 -0.296 0.078
H -0.931 0.259 1.349
H -1.581 -1.517 2.911
H 0.042 -2.365 2.601

17
C=C/C=C(/O)C(=O)C=C conformer 2, 1.35 kcal/mol
C -0.462 -1.289 -2.507
C -0.470 -0.710 -1.298
C 0.303 -1.237 -0.195
C 0.442 -0.763 1.063
O 1.110 -1.525 1.965
C -0.107 0.476 1.685
O -0.189 0.489 2.907
C -0.450 1.700 0.934
C 0.238 2.127 -0.127
H 0.147 -2.160 -2.707
H -1.066 -0.905 -3.315
H -1.094 0.155 -1.134
H 0.791 -2.189 -0.373
H 0.948 -1.111 2.826
H -1.197 2.321 1.409
H 0.036 3.094 -0.565
H 1.021 1.528 -0.570

17
C=C/C=C(/O)C(=O)C=C conformer 3, 2.73 kcal/mol
C 0.501 1.591 -1.455
C 1.528 1.116 -0.742
C 1.741 -0.286 -0.405
C 0.849 -1.212 0.006
O 1.241 -2.506 0.057
C -0.556 -1.040 0.482
O -1.209 -2.066 0.621
C -1.096 0.275 0.890
C -2.392 0.404 1.181
H 0.424 2.644 -1.685
H -0.274 0.937 -1.830
H 2.318 1.798 -0.450
H 2.745 -0.665 -0.562
H 0.451 -3.001 0.326
H -0.414 1.106 0.965
H -3.060 -0.441 1.088
H -2.797 1.348 1.512

17
C=C/C=C(/O)C(=O)C=C conformer 4, 3.10 kcal/mol
C -2.470 1.637 1.832
C -1.402 1.211 1.141
C -1.340 -0.133 0.608
C -0.341 -0.711 -0.092
O -0.427 -2.005 -0.535
C 0.949 -0.067 -0.477
O 1.204 1.079 -0.153
C 1.908 -0.883 -1.270
C 3.067 -0.349 -1.659
H -2.516 2.639 2.230
H -3.317 0.988 2.014
H -0.561 1.863 0.966
H -2.214 -0.752 0.801
H -1.269 -2.371 -0.256
H 1.638 -1.898 -1.517
H 3.781 -0.919 -2.236
H 3.309 0.671 -1.398

C=C/C=C(/O)C(=O)CC(C)=O:

| conformer | shape | relative energy (kcal/mol) |
| --- | --- | --- |
| 1 | C1-C2-C3-C4 -180°; C3-C4-O5-H16 149°; C3-C4-C6-O7 -21°; C4-C6-C8-C9 84°; C6-C8-C9-C10 107°; hydrogen bond O5-H···O11 1.81 Å | 0.00 |
| 2 | C1-C2-C3-C4 175°; C3-C4-O5-H16 -179°; C3-C4-C6-O7 175°; C4-C6-C8-C9 94°; C6-C8-C9-C10 66°; hydrogen bond O5-H···O7 1.94 Å | 0.05 |
| 3 | C1-C2-C3-C4 -180°; C3-C4-O5-H16 180°; C3-C4-C6-O7 180°; C4-C6-C8-C9 -179°; C6-C8-C9-C10 -75°; hydrogen bond O5-H···O7 1.93 Å | 0.74 |